**Proton affinities (calculated, gas phase, 298.15 K, ±0.5 kcal/mol)**

COC(=O)CC#CCS

ion formed: atom | proton affinity (kcal/mol)
COC(=[OH+])CC#CCS: O | 204.6
COC(=O)CC#CC[SH2+]: S | 198.4
C[OH+]C(=O)CC#CCS: O | 187.2

COCC#CCBr

C[OH+]CC#CCBr: O | 190.9

COCC#CCC(N)=O

COCC#CCC(N)=[OH+]: O | 212.3
C[OH+]CC#CCC(N)=O: O | 210.3

COCC#CCC1CC1

C[OH+]CC#CCC1CC1: O | 195.2

COCC#CCC=O

C[OH+]CC#CCC=O: O | 202.3

COCC#CCCN

COCC#CCC[NH3+]: N | 225.6

CS(=O)(=O)CC#CCF

CS(=O)(=[OH+])CC#CCF: O | 190.8

CS(=O)(=O)CC#CCN

CS(=O)(=O)CC#CC[NH3+]: N | 221.4